# Isomers (computed, isolated molecules, 298.15 K)

## C9H10NO3P (±0.03 eV)

{"isomer": "CC(=O)C[P@H]c1ccc([N+](=O)[O-])cc1", "delta_h_relative_to_the_lowest_isomer_listed_ev": 0.000}
{"isomer": "CC(=O)[P@H]Cc1ccc([N+](=O)[O-])cc1", "delta_h_relative_to_the_lowest_isomer_listed_ev": 0.037}

## C6H11NO4S (±0.01 eV)

{"isomer": "C/N=C(\\CC(=O)O)CS(C)(=O)=O", "delta_h_relative_to_the_lowest_isomer_listed_ev": 0.000}
{"isomer": "C/N=C(/CC(=O)O)CS(C)(=O)=O", "delta_h_relative_to_the_lowest_isomer_listed_ev": 0.108}

## C8H15NOS (±0.02 eV)

{"isomer": "CS[C@H]1CC[C@H](C(C)=O)NC1", "delta_h_relative_to_the_lowest_isomer_listed_ev": 0.000}
{"isomer": "OCC[C@H]1CS[C@H]2NCC[C@@H]12", "delta_h_relative_to_the_lowest_isomer_listed_ev": 0.128}
{"isomer": "CC(=O)[C@H]1CCS[C@@H]1N(C)C", "delta_h_relative_to_the_lowest_isomer_listed_ev": 0.239}
{"isomer": "C1CN[C@H]2SCCC[C@@H]2OC1", "delta_h_relative_to_the_lowest_isomer_listed_ev": 0.406}
{"isomer": "COC[C@]12CNCC[C@H]1SC2", "delta_h_relative_to_the_lowest_isomer_listed_ev": 1.083}
{"isomer": "CS[C@H]1CCC[C@@]1(C)/C=N/O", "delta_h_relative_to_the_lowest_isomer_listed_ev": 1.429}

## C8H11NO2 (±0.009 eV)

{"isomer": "O=C(O)C/C=C\\C=N\\C1CC1", "delta_h_relative_to_the_lowest_isomer_listed_ev": 0.000}
{"isomer": "O=C(O)C/C=C/C=N/C1CC1", "delta_h_relative_to_the_lowest_isomer_listed_ev": 0.022}
{"isomer": "O=C(O)C/C=C/C=N\\C1CC1", "delta_h_relative_to_the_lowest_isomer_listed_ev": 0.183}
{"isomer": "O=C(O)C/C=C\\C=N/C1CC1", "delta_h_relative_to_the_lowest_isomer_listed_ev": 0.255}